**Computed bond dissociation enthalpies (gas phase, 298.15 K, ±0.5 kcal/mol)**

Nc1cccnc1[N+](=O)[O-]:

{"bond": "C-N", "radicals_formed": "[NH2] + O=[N+]([O-])c1[c]cccn1", "bond_dissociation_enthalpy_kcal_per_mol": 108.6}
{"bond": "N-H", "radicals_formed": "[NH]c1cccnc1[N+](=O)[O-] + [H]", "bond_dissociation_enthalpy_kcal_per_mol": 96.8}
{"bond": "C-H", "radicals_formed": "Nc1[c]ccnc1[N+](=O)[O-] + [H]", "bond_dissociation_enthalpy_kcal_per_mol": 113.4}
{"bond": "C-H", "radicals_formed": "Nc1c[c]cnc1[N+](=O)[O-] + [H]", "bond_dissociation_enthalpy_kcal_per_mol": 113.6}
{"bond": "C-H", "radicals_formed": "Nc1cc[c]nc1[N+](=O)[O-] + [H]", "bond_dissociation_enthalpy_kcal_per_mol": 109.1}
{"bond": "C-N", "radicals_formed": "Nc1[c]nccc1 + O=[N+][O-]", "bond_dissociation_enthalpy_kcal_per_mol": 67.6}

CC(=O)NCC(=N)C1CO1:

{"bond": "C-C", "radicals_formed": "[CH3] + N=C(CN[C]=O)C1CO1", "bond_dissociation_enthalpy_kcal_per_mol": 87.2}
{"bond": "C-N", "radicals_formed": "C[C]=O + [NH]CC(=N)C1CO1", "bond_dissociation_enthalpy_kcal_per_mol": 96.2}
{"bond": "C-N", "radicals_formed": "CC([NH])=O + [CH2]C(=N)C1CO1", "bond_dissociation_enthalpy_kcal_per_mol": 86.5}
{"bond": "C-C", "radicals_formed": "[CH2]NC(C)=O + N=[C]C1CO1", "bond_dissociation_enthalpy_kcal_per_mol": 84.6}
{"bond": "C-C", "radicals_formed": "CC(=O)NC[C]=N + [CH]1CO1", "bond_dissociation_enthalpy_kcal_per_mol": 95.4}
{"bond": "C-H", "radicals_formed": "[CH2]C(=O)NCC(=N)C1CO1 + [H]", "bond_dissociation_enthalpy_kcal_per_mol": 98.5}
{"bond": "N-H", "radicals_formed": "CC(=O)[N]CC(=N)C1CO1 + [H]", "bond_dissociation_enthalpy_kcal_per_mol": 108.6}
{"bond": "C-H", "radicals_formed": "CC(=O)N[CH]C(=N)C1CO1 + [H]", "bond_dissociation_enthalpy_kcal_per_mol": 78.7}
{"bond": "N-H", "radicals_formed": "CC(=O)NCC(=[N])C1CO1 + [H]", "bond_dissociation_enthalpy_kcal_per_mol": 92.8}
{"bond": "C-H", "radicals_formed": "CC(=O)NCC(=N)[C]1CO1 + [H]", "bond_dissociation_enthalpy_kcal_per_mol": 96.9}
{"bond": "C-H", "radicals_formed": "CC(=O)NCC(=N)C1[CH]O1 + [H]", "bond_dissociation_enthalpy_kcal_per_mol": 102.8}

NCC(=O)C=CCC(F)(F)F:

{"bond": "C-N", "radicals_formed": "[NH2] + [CH2]C(=O)C=CCC(F)(F)F", "bond_dissociation_enthalpy_kcal_per_mol": 80.1}
{"bond": "C-C", "radicals_formed": "[CH2]N + O=[C]C=CCC(F)(F)F", "bond_dissociation_enthalpy_kcal_per_mol": 77.2}
{"bond": "C-C", "radicals_formed": "NC[C]=O + [CH]=CCC(F)(F)F", "bond_dissociation_enthalpy_kcal_per_mol": 95.5}
{"bond": "C-C", "radicals_formed": "[CH]=CC(=O)CN + [CH2]C(F)(F)F", "bond_dissociation_enthalpy_kcal_per_mol": 102.6}
{"bond": "C-C", "radicals_formed": "[CH2]C=CC(=O)CN + F[C](F)F", "bond_dissociation_enthalpy_kcal_per_mol": 82.3}
{"bond": "C-F", "radicals_formed": "NCC(=O)C=CC[C](F)F + [F]", "bond_dissociation_enthalpy_kcal_per_mol": 127.6}
{"bond": "N-H", "radicals_formed": "[NH]CC(=O)C=CCC(F)(F)F + [H]", "bond_dissociation_enthalpy_kcal_per_mol": 100.5}
{"bond": "C-H", "radicals_formed": "N[CH]C(=O)C=CCC(F)(F)F + [H]", "bond_dissociation_enthalpy_kcal_per_mol": 74.0}
{"bond": "C-H", "radicals_formed": "NCC(=O)[C]=CCC(F)(F)F + [H]", "bond_dissociation_enthalpy_kcal_per_mol": 109.4}
{"bond": "C-H", "radicals_formed": "NCC(=O)C=[C]CC(F)(F)F + [H]", "bond_dissociation_enthalpy_kcal_per_mol": 108.7}
{"bond": "C-H", "radicals_formed": "NCC(=O)C=C[CH]C(F)(F)F + [H]", "bond_dissociation_enthalpy_kcal_per_mol": 86.4}

Oc1cc(-c2ccccc2)ccn1:

{"bond": "C-O", "radicals_formed": "[OH] + [c]1cc(-c2ccccc2)ccn1", "bond_dissociation_enthalpy_kcal_per_mol": 115.1}
{"bond": "C-C", "radicals_formed": "Oc1c[c]ccn1 + [c]1ccccc1", "bond_dissociation_enthalpy_kcal_per_mol": 118.1}
{"bond": "O-H", "radicals_formed": "[O]c1cc(-c2ccccc2)ccn1 + [H]", "bond_dissociation_enthalpy_kcal_per_mol": 97.2}
{"bond": "C-H", "radicals_formed": "Oc1[c]c(-c2ccccc2)ccn1 + [H]", "bond_dissociation_enthalpy_kcal_per_mol": 114.7}
{"bond": "C-H", "radicals_formed": "Oc1cc(-c2[c]cccc2)ccn1 + [H]", "bond_dissociation_enthalpy_kcal_per_mol": 112.7}
{"bond": "C-H", "radicals_formed": "Oc1cc(-c2c[c]ccc2)ccn1 + [H]", "bond_dissociation_enthalpy_kcal_per_mol": 112.8}
{"bond": "C-H", "radicals_formed": "Oc1cc(-c2cc[c]cc2)ccn1 + [H]", "bond_dissociation_enthalpy_kcal_per_mol": 113.0}
{"bond": "C-H", "radicals_formed": "Oc1cc(-c2ccccc2)[c]cn1 + [H]", "bond_dissociation_enthalpy_kcal_per_mol": 114.6}
{"bond": "C-H", "radicals_formed": "Oc1cc(-c2ccccc2)c[c]n1 + [H]", "bond_dissociation_enthalpy_kcal_per_mol": 108.6}

Oc1nnc(CCOCOc2cccc3cccnc23)o1:

{"bond": "C-O", "radicals_formed": "[OH] + [c]1nnc(CCOCOc2cccc3cccnc23)o1", "bond_dissociation_enthalpy_kcal_per_mol": 122.2}
{"bond": "C-C", "radicals_formed": "Oc1nn[c]o1 + [CH2]COCOc1cccc2cccnc12", "bond_dissociation_enthalpy_kcal_per_mol": 117.3}
{"bond": "C-C", "radicals_formed": "[CH2]c1nnc(O)o1 + [CH2]OCOc1cccc2cccnc12", "bond_dissociation_enthalpy_kcal_per_mol": 77.7}
{"bond": "C-O", "radicals_formed": "[CH2]Cc1nnc(O)o1 + [O]COc1cccc2cccnc12", "bond_dissociation_enthalpy_kcal_per_mol": 87.4}
{"bond": "C-O", "radicals_formed": "[O]CCc1nnc(O)o1 + [CH2]Oc1cccc2cccnc12", "bond_dissociation_enthalpy_kcal_per_mol": 90.9}
{"bond": "C-O", "radicals_formed": "[CH2]OCCc1nnc(O)o1 + [O]c1cccc2cccnc12", "bond_dissociation_enthalpy_kcal_per_mol": 68.5}
{"bond": "C-O", "radicals_formed": "[O]COCCc1nnc(O)o1 + [c]1cccc2cccnc12", "bond_dissociation_enthalpy_kcal_per_mol": 102.0}
{"bond": "O-H", "radicals_formed": "[O]c1nnc(CCOCOc2cccc3cccnc23)o1 + [H]", "bond_dissociation_enthalpy_kcal_per_mol": 81.7}
{"bond": "C-H", "radicals_formed": "Oc1nnc([CH]COCOc2cccc3cccnc23)o1 + [H]", "bond_dissociation_enthalpy_kcal_per_mol": 90.7}
{"bond": "C-H", "radicals_formed": "Oc1nnc(C[CH]OCOc2cccc3cccnc23)o1 + [H]", "bond_dissociation_enthalpy_kcal_per_mol": 98.3}
{"bond": "C-H", "radicals_formed": "Oc1nnc(CCO[CH]Oc2cccc3cccnc23)o1 + [H]", "bond_dissociation_enthalpy_kcal_per_mol": 96.7}
{"bond": "C-H", "radicals_formed": "Oc1nnc(CCOCOc2[c]ccc3cccnc23)o1 + [H]", "bond_dissociation_enthalpy_kcal_per_mol": 112.9}
{"bond": "C-H", "radicals_formed": "Oc1nnc(CCOCOc2c[c]cc3cccnc23)o1 + [H]", "bond_dissociation_enthalpy_kcal_per_mol": 112.9}
{"bond": "C-H", "radicals_formed": "Oc1nnc(CCOCOc2cc[c]c3cccnc23)o1 + [H]", "bond_dissociation_enthalpy_kcal_per_mol": 113.4}
{"bond": "C-H", "radicals_formed": "Oc1nnc(CCOCOc2cccc3[c]ccnc23)o1 + [H]", "bond_dissociation_enthalpy_kcal_per_mol": 112.3}
{"bond": "C-H", "radicals_formed": "Oc1nnc(CCOCOc2cccc3c[c]cnc23)o1 + [H]", "bond_dissociation_enthalpy_kcal_per_mol": 109.7}
{"bond": "C-H", "radicals_formed": "Oc1nnc(CCOCOc2cccc3cc[c]nc23)o1 + [H]", "bond_dissociation_enthalpy_kcal_per_mol": 105.5}

CCc1ccc2cc([N+](=O)[O-])oc2c1:

{"bond": "C-C", "radicals_formed": "[CH3] + [CH2]c1ccc2cc([N+](=O)[O-])oc2c1", "bond_dissociation_enthalpy_kcal_per_mol": 76.6}
{"bond": "C-C", "radicals_formed": "[CH2]C + O=[N+]([O-])c1cc2cc[c]cc2o1", "bond_dissociation_enthalpy_kcal_per_mol": 103.1}
{"bond": "C-H", "radicals_formed": "[CH2]Cc1ccc2cc([N+](=O)[O-])oc2c1 + [H]", "bond_dissociation_enthalpy_kcal_per_mol": 101.8}
{"bond": "C-H", "radicals_formed": "C[CH]c1ccc2cc([N+](=O)[O-])oc2c1 + [H]", "bond_dissociation_enthalpy_kcal_per_mol": 86.0}
{"bond": "C-H", "radicals_formed": "CCc1[c]cc2cc([N+](=O)[O-])oc2c1 + [H]", "bond_dissociation_enthalpy_kcal_per_mol": 113.4}
{"bond": "C-H", "radicals_formed": "CCc1c[c]c2cc([N+](=O)[O-])oc2c1 + [H]", "bond_dissociation_enthalpy_kcal_per_mol": 113.9}
{"bond": "C-H", "radicals_formed": "CCc1ccc2[c]c([N+](=O)[O-])oc2c1 + [H]", "bond_dissociation_enthalpy_kcal_per_mol": 122.0}
{"bond": "C-H", "radicals_formed": "CCc1[c]c2oc([N+](=O)[O-])cc2cc1 + [H]", "bond_dissociation_enthalpy_kcal_per_mol": 115.7}
{"bond": "C-N", "radicals_formed": "CCc1ccc2c[c]oc2c1 + O=[N+][O-]", "bond_dissociation_enthalpy_kcal_per_mol": 75.1}

O=[N+]([O-])N1CCOC(C2CC2)C1:

{"bond": "C-C", "radicals_formed": "O=[N+]([O-])N1C[CH]OCC1 + [CH]1CC1", "bond_dissociation_enthalpy_kcal_per_mol": 98.8}
{"bond": "C-H", "radicals_formed": "O=[N+]([O-])N1[CH]COC(C2CC2)C1 + [H]", "bond_dissociation_enthalpy_kcal_per_mol": 94.4}
{"bond": "C-H", "radicals_formed": "O=[N+]([O-])N1C[CH]OC(C2CC2)C1 + [H]", "bond_dissociation_enthalpy_kcal_per_mol": 97.4}
{"bond": "C-H", "radicals_formed": "O=[N+]([O-])N1CCO[C](C2CC2)C1 + [H]", "bond_dissociation_enthalpy_kcal_per_mol": 94.9}
{"bond": "C-H", "radicals_formed": "O=[N+]([O-])N1CCOC([C]2CC2)C1 + [H]", "bond_dissociation_enthalpy_kcal_per_mol": 108.1}
{"bond": "C-H", "radicals_formed": "O=[N+]([O-])N1CCOC(C2[CH]C2)C1 + [H]", "bond_dissociation_enthalpy_kcal_per_mol": 109.5}
{"bond": "C-H", "radicals_formed": "O=[N+]([O-])N1[CH]C(C2CC2)OCC1 + [H]", "bond_dissociation_enthalpy_kcal_per_mol": 96.4}
{"bond": "N-N", "radicals_formed": "O=[N+][O-] + C1COC(C2CC2)C[N]1", "bond_dissociation_enthalpy_kcal_per_mol": 47.8}

N#Cc1cccc(F)n1:

{"bond": "C-C", "radicals_formed": "[C]#N + Fc1ccc[c]n1", "bond_dissociation_enthalpy_kcal_per_mol": 126.1}
{"bond": "C-F", "radicals_formed": "N#Cc1ccc[c]n1 + [F]", "bond_dissociation_enthalpy_kcal_per_mol": 126.1}
{"bond": "C-H", "radicals_formed": "N#Cc1[c]ccc(F)n1 + [H]", "bond_dissociation_enthalpy_kcal_per_mol": 116.1}
{"bond": "C-H", "radicals_formed": "N#Cc1c[c]cc(F)n1 + [H]", "bond_dissociation_enthalpy_kcal_per_mol": 113.8}
{"bond": "C-H", "radicals_formed": "N#Cc1cc[c]c(F)n1 + [H]", "bond_dissociation_enthalpy_kcal_per_mol": 115.7}